Computed electron affinities of radicals (isolated molecules, 298.15 K, from a machine-learned potential, ±0.6 kcal/mol)

radical,anion,electron affinity (kcal/mol)
[O]P(=O)(O)Oc1cccc(Cl)c1,O=P([O-])(O)Oc1cccc(Cl)c1,111.0
CN(C)C1[CH]C(=O)N(C=O)CC1,CN(C)C1[CH-]C(=O)N(C=O)CC1,54.0
[CH2]C(=O)ON=C,C=NOC([CH2-])=O,45.3
[C]#Cc1ccc2ccc(C(=O)O)nc2c1,[C-]#Cc1ccc2ccc(C(=O)O)nc2c1,86.9
C#Cc1ccc2ccc(C([O])=O)nc2c1,C#Cc1ccc2ccc(C(=O)[O-])nc2c1,86.3
CC#CCC([NH])P(C)C,CC#CCC([NH-])P(C)C,30.0
[C]#CC(COc1ccccc1)=NO,[C-]#CC(COc1ccccc1)=NO,84.9
C#CC(COc1ccccc1)=N[O],C#CC(COc1ccccc1)=N[O-],56.7